## Bond strengths of CC(C)c1ccc2nc(Cl)[nH]c2c1 (calculated, gas phase, 298.15 K, ±0.6 kcal/mol)

bond: radicals formed, bond dissociation enthalpy (kcal/mol)
- C-H: CC(C)c1c[c]c2nc(Cl)[nH]c2c1 + hydrogen atom ([H]), 114.6
- C-H: CC(C)c1[c]c2[nH]c(Cl)nc2cc1 + hydrogen atom ([H]), 113.3
- C-H: CC(C)c1[c]cc2nc(Cl)[nH]c2c1 + hydrogen atom ([H]), 112.5
- C-H: [CH2]C(C)c1ccc2nc(Cl)[nH]c2c1 + hydrogen atom ([H]), 101.5
- C-C: isopropyl radical (C[CH]C) + Clc1nc2cc[c]cc2[nH]1, 101.1
- C-Cl: CC(C)c1ccc2n[c][nH]c2c1 + chlorine atom ([Cl]), 98.7
- N-H: CC(C)c1ccc2c(c1)[N]C(Cl)=N2 + hydrogen atom ([H]), 96.1
- C-H: C[C](C)c1ccc2nc(Cl)[nH]c2c1 + hydrogen atom ([H]), 86.8
- C-C: methyl radical ([CH3]) + C[CH]c1ccc2nc(Cl)[nH]c2c1, 76.0